Acidities (computed, gas phase, 298.15 K, ±0.02 eV):

**CSCC(=O)C=CO**

| ion formed | atom | deprotonation enthalpy (eV) |
| --- | --- | --- |
| CSCC(=O)C=C[O-] | O | 14.669 |
| CS[CH-]C(=O)C=CO | C | 15.052 |

**C#CCC(=O)C=CC**

| ion formed | atom | deprotonation enthalpy (eV) |
| --- | --- | --- |
| C#C[CH-]C(=O)C=CC | C | 15.051 |
| [C-]#CCC(=O)C=CC | C | 16.154 |

**c1noc2c1SCN2**

| ion formed | atom | deprotonation enthalpy (eV) |
| --- | --- | --- |
| c1noc2c1SC[N-]2 | N | 14.755 |

**NCNCC(F)(F)F**

| ion formed | atom | deprotonation enthalpy (eV) |
| --- | --- | --- |
| NC[N-]CC(F)(F)F | N | 16.234 |
| [NH-]CNCC(F)(F)F | N | 16.560 |